Computed proton affinities (gas phase, 298.15 K, ±0.02 eV):

C=C(O)C=CCC#N:

| ion formed | atom | proton affinity (eV) |
| --- | --- | --- |
| C=C(O)C=CCC#[NH+] | N | 8.391 |
| C=C([OH2+])C=CCC#N | O | 7.952 |

C=C(O)C=COC:

| ion formed | atom | proton affinity (eV) |
| --- | --- | --- |
| C=C([OH2+])C=COC | O | 8.406 |
| C=C(O)C=C[OH+]C | O | 8.019 |

C=C(O)C=Cc1ccc([N+](=O)[O-])cc1:

| ion formed | atom | proton affinity (eV) |
| --- | --- | --- |
| C=C([OH2+])C=Cc1ccc([N+](=O)[O-])cc1 | O | 7.679 |

C=C([SiH3])C=CCC(=O)O:

| ion formed | atom | proton affinity (eV) |
| --- | --- | --- |
| C=C([SiH3])C=CCC(O)=[OH+] | O | 8.528 |